Conformers, computed (gas phase, atoms numbered as in the SMILES, hydrogens last, ±0.1 kcal/mol)

NC(=O)[C@H](CO)CC=O:

| conformer | shape | ΔE (kcal/mol) |
| --- | --- | --- |
| 1 | H10-N1-C2-O3 171°; N1-C2-C4-C5 -157°; C2-C4-C5-O6 -67°; C4-C5-O6-H15 61°; C2-C4-C7-C8 -80°; hydrogen bond N1-H···O9 2.10 Å; hydrogen bond O6-H···O3 2.01 Å | 0.00 |
| 2 | H10-N1-C2-O3 -180°; N1-C2-C4-C5 -167°; C2-C4-C5-O6 57°; C4-C5-O6-H15 -68°; C2-C4-C7-C8 -82°; hydrogen bond N1-H···O9 2.07 Å; hydrogen bond O6-H···O3 2.11 Å | 1.06 |
| 3 | H10-N1-C2-O3 -1°; N1-C2-C4-C5 -39°; C2-C4-C5-O6 70°; C4-C5-O6-H15 74°; C2-C4-C7-C8 -158°; hydrogen bond N1-H···O6 2.02 Å | 2.82 |
| 4 | H10-N1-C2-O3 8°; N1-C2-C4-C5 -153°; C2-C4-C5-O6 176°; C4-C5-O6-H15 177°; C2-C4-C7-C8 -79°; hydrogen bond N1-H···O9 2.12 Å | 3.05 |
| 5 | H10-N1-C2-O3 165°; N1-C2-C4-C5 -151°; C2-C4-C5-O6 178°; C4-C5-O6-H15 -75°; C2-C4-C7-C8 -79°; hydrogen bond N1-H···O9 2.15 Å | 3.40 |

18
NC(=O)[C@H](CO)CC=O conformer 1, 0.00 kcal/mol
N -0.8474 -1.4419 1.4724
C -0.9321 -0.9535 0.2186
O -1.4626 -1.5732 -0.6950
C -0.3246 0.4283 0.0052
C -0.9615 1.0815 -1.2183
O -0.6256 0.4167 -2.4157
C 1.1919 0.3380 -0.1637
C 1.9734 0.1965 1.1073
O 1.4928 0.1347 2.2169
H -0.2931 -0.9620 2.1612
H -1.1624 -2.3811 1.6366
H -0.5399 1.0404 0.8845
H -0.5924 2.1029 -1.3103
H -2.0456 1.1233 -1.0829
H -0.9794 -0.4755 -2.3076
H 1.5660 1.2402 -0.6590
H 1.4738 -0.4790 -0.8330
H 3.0686 0.1637 0.9827

18
NC(=O)[C@H](CO)CC=O conformer 2, 1.06 kcal/mol
N 1.0336 -1.2635 -1.4098
C 0.3702 -1.2461 -0.2368
O -0.0566 -2.2616 0.2957
C 0.1740 0.1301 0.3897
C -0.2894 -0.0339 1.8331
O 0.5998 -0.8071 2.6022
C -0.8483 0.9612 -0.3843
C -0.3385 1.6635 -1.6086
O 0.7819 1.5620 -2.0524
H 1.3748 -0.4100 -1.8172
H 1.1994 -2.1492 -1.8513
H 1.1346 0.6490 0.3798
H -0.3380 0.9491 2.3012
H -1.2943 -0.4664 1.8422
H 0.5379 -1.6995 2.2450
H -1.7115 0.3583 -0.6847
H -1.2601 1.7428 0.2642
H -1.0693 2.3214 -2.1079

18
NC(=O)[C@H](CO)CC=O conformer 3, 2.82 kcal/mol
N -1.8939 0.4773 -1.5186
C -0.7601 -0.2523 -1.4178
O -0.3085 -0.8998 -2.3466
C -0.0940 -0.2315 -0.0423
C -0.1317 1.1377 0.6358
O -1.4390 1.5245 1.0491
C 1.3336 -0.7367 -0.1443
C 1.8790 -1.2470 1.1564
O 1.2580 -1.2813 2.1933
H -2.3665 0.4913 -2.4031
H -2.2304 1.0142 -0.7375
H -0.6530 -0.9252 0.5934
H 0.2032 1.9085 -0.0579
H 0.5426 1.1293 1.4921
H -1.6661 1.0053 1.8235
H 2.0116 0.0397 -0.5144
H 1.3961 -1.5396 -0.8821
H 2.9191 -1.6145 1.1209

18
NC(=O)[C@H](CO)CC=O conformer 4, 3.05 kcal/mol
N 0.9267 0.7673 -2.0291
C 1.2322 0.3442 -0.7790
O 2.3538 -0.0016 -0.4490
C 0.0703 0.3379 0.2042
C 0.6131 0.5108 1.6109
O -0.5082 0.5997 2.4829
C -0.7329 -0.9562 0.0963
C -1.6928 -1.0222 -1.0522
O -1.8642 -0.1442 -1.8675
H 1.6344 0.6697 -2.7348
H -0.0392 0.8451 -2.2999
H -0.5948 1.1743 -0.0166
H 1.2189 1.4173 1.6582
H 1.2513 -0.3359 1.8673
H -0.1853 0.6645 3.3821
H -1.3272 -1.0888 1.0053
H -0.0749 -1.8293 0.0389
H -2.2811 -1.9528 -1.1180

NC(=O)[C@H](CO)COc1ccccc1:

| conformer | shape | ΔE (kcal/mol) |
| --- | --- | --- |
| 1 | H15-N1-C2-O3 168°; N1-C2-C4-C5 -177°; C2-C4-C5-O6 -64°; C4-C5-O6-H20 67°; C2-C4-C7-O8 -74°; hydrogen bond O6-H···O3 2.10 Å | 0.00 |
| 2 | H15-N1-C2-O3 7°; N1-C2-C4-C5 178°; C2-C4-C5-O6 -63°; C4-C5-O6-H20 69°; C2-C4-C7-O8 -73°; hydrogen bond O6-H···O3 2.13 Å | 1.06 |
| 3 | H15-N1-C2-O3 -163°; N1-C2-C4-C5 7°; C2-C4-C5-O6 -56°; C4-C5-O6-H20 -50°; C2-C4-C7-O8 74°; hydrogen bond N1-H···O6 2.01 Å | 1.25 |
| 4 | H15-N1-C2-O3 -170°; N1-C2-C4-C5 -53°; C2-C4-C5-O6 72°; C4-C5-O6-H20 175°; C2-C4-C7-O8 -173°; hydrogen bond N1-H···O6 2.03 Å | 2.67 |
| 5 | H15-N1-C2-O3 -168°; N1-C2-C4-C5 -168°; C2-C4-C5-O6 58°; C4-C5-O6-H20 -70°; C2-C4-C7-O8 -174°; hydrogen bond O6-H···O3 2.19 Å | 3.29 |

NC(=O)[C@H](CO)C[SiH3]:

| conformer | shape | ΔE (kcal/mol) |
| --- | --- | --- |
| 1 | H9-N1-C2-O3 4°; N1-C2-C4-C5 -138°; C2-C4-C5-O6 -66°; C4-C5-O6-H14 52°; C2-C4-C7-Si8 -57°; hydrogen bond O6-H···O3 1.98 Å | 0.00 |
| 2 | H9-N1-C2-O3 -180°; N1-C2-C4-C5 -169°; C2-C4-C5-O6 -63°; C4-C5-O6-H14 65°; C2-C4-C7-Si8 68°; hydrogen bond O6-H···O3 2.00 Å | 0.01 |
| 3 | H9-N1-C2-O3 -171°; N1-C2-C4-C5 -158°; C2-C4-C5-O6 54°; C4-C5-O6-H14 -70°; C2-C4-C7-Si8 -177°; hydrogen bond O6-H···O3 2.20 Å | 0.76 |
| 4 | H9-N1-C2-O3 -158°; N1-C2-C4-C5 -81°; C2-C4-C5-O6 67°; C4-C5-O6-H14 -175°; C2-C4-C7-Si8 -71°; hydrogen bond N1-H···O6 2.29 Å | 1.38 |
| 5 | H9-N1-C2-O3 174°; N1-C2-C4-C5 -36°; C2-C4-C5-O6 71°; C4-C5-O6-H14 179°; C2-C4-C7-Si8 71°; hydrogen bond N1-H···O6 2.01 Å | 1.51 |

19
NC(=O)[C@H](CO)C[SiH3] conformer 1, 0.00 kcal/mol
N 1.9574 1.0027 0.3119
C 1.1031 0.4253 -0.5656
O 1.0496 0.7753 -1.7363
C 0.2049 -0.6625 -0.0071
C 0.1358 -1.8218 -1.0067
O -0.5029 -1.4697 -2.2100
C -1.1908 -0.0957 0.2955
Si -1.2574 1.3539 1.4814
H 2.5099 1.7810 0.0002
H 1.9775 0.7391 1.2777
H 0.6475 -1.0451 0.9174
H 1.1493 -2.1945 -1.1938
H -0.4444 -2.6323 -0.5658
H -0.0560 -0.6701 -2.5187
H -1.8011 -0.9009 0.7133
H -1.6646 0.1884 -0.6456
H -0.7500 2.5903 0.8566
H -0.4206 1.0637 2.6698
H -2.6471 1.5729 1.9256

19
NC(=O)[C@H](CO)C[SiH3] conformer 2, 0.01 kcal/mol
N -1.0779 1.3514 1.7829
C -1.2298 0.5498 0.7024
O -2.1154 -0.2911 0.6515
C -0.2319 0.7702 -0.4262
C -0.6790 -0.0040 -1.6587
O -0.6936 -1.3959 -1.4130
C 1.1962 0.3894 -0.0010
Si 1.5786 -1.4327 0.3259
H -0.3563 2.0433 1.8310
H -1.6906 1.2204 2.5667
H -0.2546 1.8382 -0.6692
H 0.0295 0.1656 -2.4690
H -1.6623 0.3444 -1.9829
H -1.3836 -1.5196 -0.7482
H 1.8885 0.7333 -0.7743
H 1.4748 0.9320 0.9055
H 1.8947 -2.1867 -0.8957
H 0.5118 -2.0853 1.1067
H 2.8010 -1.4225 1.1657

19
NC(=O)[C@H](CO)C[SiH3] conformer 3, 0.76 kcal/mol
N 1.6823 1.7166 -1.0567
C 0.3736 1.4564 -0.8151
O -0.4856 2.3185 -0.9059
C 0.0561 0.0351 -0.3799
C -1.4100 -0.2579 -0.6737
O -1.7522 0.0041 -2.0175
C 0.3741 -0.1234 1.1166
Si 0.1356 -1.8527 1.8064
H 2.3587 0.9800 -1.1038
H 1.9343 2.6338 -1.3770
H 0.6755 -0.6521 -0.9638
H -1.6142 -1.3137 -0.5013
H -2.0334 0.3238 0.0106
H -1.7276 0.9613 -2.1116
H 1.4137 0.1561 1.3054
H -0.2373 0.5806 1.6880
H 0.8714 -2.8170 0.9616
H -1.2862 -2.2445 1.8373
H 0.6712 -1.9049 3.1806

19
NC(=O)[C@H](CO)C[SiH3] conformer 4, 1.38 kcal/mol
N 1.6283 -0.9862 1.4048
C 0.9467 0.0907 0.9255
O 1.0472 1.2026 1.4085
C 0.0256 -0.2054 -0.2563
C 0.8464 -0.2497 -1.5394
O 1.7069 -1.3837 -1.4833
C -1.0730 0.8506 -0.3536
Si -2.3556 0.7487 1.0096
H 1.7687 -1.7608 0.7794
H 2.3646 -0.7811 2.0580
H -0.4047 -1.2020 -0.1221
H 0.1662 -0.3311 -2.3901
H 1.4217 0.6750 -1.6378
H 2.2762 -1.3774 -2.2537
H -0.6183 1.8420 -0.3369
H -1.5969 0.7439 -1.3073
H -1.7362 0.7568 2.3462
H -3.1153 -0.5118 0.8543
H -3.2986 1.8788 0.8942

NC(=O)[C@H](CO)Cc1ccco1:

| conformer | shape | ΔE (kcal/mol) |
| --- | --- | --- |
| 1 | H13-N1-C2-O3 11°; N1-C2-C4-C5 -147°; C2-C4-C5-O6 -66°; C4-C5-O6-H18 57°; C2-C4-C7-C8 -58°; hydrogen bond O6-H···O3 1.98 Å | 0.00 |
| 2 | H13-N1-C2-O3 179°; N1-C2-C4-C5 -148°; C2-C4-C5-O6 -65°; C4-C5-O6-H18 56°; C2-C4-C7-C8 -172°; hydrogen bond O6-H···O3 1.99 Å | 1.19 |
| 3 | H13-N1-C2-O3 -163°; N1-C2-C4-C5 11°; C2-C4-C5-O6 -57°; C4-C5-O6-H18 -65°; C2-C4-C7-C8 61°; hydrogen bond N1-H···O6 2.00 Å | 1.44 |
| 4 | H13-N1-C2-O3 1°; N1-C2-C4-C5 180°; C2-C4-C5-O6 59°; C4-C5-O6-H18 -65°; C2-C4-C7-C8 -102°; hydrogen bond O6-H···O3 2.03 Å | 2.07 |
| 5 | H13-N1-C2-O3 -171°; N1-C2-C4-C5 -162°; C2-C4-C5-O6 54°; C4-C5-O6-H18 -69°; C2-C4-C7-C8 -177°; hydrogen bond O6-H···O3 2.19 Å | 2.42 |

NC(=O)C[C@H](CO)C1CCC1:

| conformer | shape | ΔE (kcal/mol) |
| --- | --- | --- |
| 1 | H12-N1-C2-O3 176°; N1-C2-C4-C5 -98°; C2-C4-C5-C6 -48°; C4-C5-C6-O7 -50°; C5-C6-O7-H19 79°; hydrogen bond O7-H···O3 2.03 Å | 0.00 |
| 2 | H12-N1-C2-O3 -9°; N1-C2-C4-C5 -90°; C2-C4-C5-C6 57°; C4-C5-C6-O7 48°; C5-C6-O7-H19 68°; hydrogen bond N1-H···O7 2.22 Å | 1.11 |
| 3 | H12-N1-C2-O3 10°; N1-C2-C4-C5 95°; C2-C4-C5-C6 -55°; C4-C5-C6-O7 -51°; C5-C6-O7-H19 -70°; hydrogen bond N1-H···O7 2.30 Å | 1.29 |
| 4 | H12-N1-C2-O3 1°; N1-C2-C4-C5 120°; C2-C4-C5-C6 54°; C4-C5-C6-O7 40°; C5-C6-O7-H19 -80°; hydrogen bond O7-H···O3 1.99 Å | 2.35 |
| 5 | H12-N1-C2-O3 169°; N1-C2-C4-C5 69°; C2-C4-C5-C6 -109°; C4-C5-C6-O7 60°; C5-C6-O7-H19 -176°; hydrogen bond N1-H···O7 2.02 Å | 2.47 |

NC(=O)C[C@H](CO)CCO:

| conformer | shape | ΔE (kcal/mol) |
| --- | --- | --- |
| 1 | H11-N1-C2-O3 -169°; N1-C2-C4-C5 -96°; C2-C4-C5-C6 65°; C4-C5-C6-O7 46°; C5-C6-O7-H18 165°; hydrogen bond O10-H···O3 1.93 Å | 0.00 |
| 2 | H11-N1-C2-O3 171°; N1-C2-C4-C5 -153°; C2-C4-C5-C6 -170°; C4-C5-C6-O7 -52°; C5-C6-O7-H18 -70°; hydrogen bond O7-H···O10 1.86 Å | 2.08 |
| 3 | H11-N1-C2-O3 4°; N1-C2-C4-C5 -161°; C2-C4-C5-C6 -156°; C4-C5-C6-O7 174°; C5-C6-O7-H18 66°; hydrogen bond O10-H···O3 1.94 Å | 2.10 |
| 4 | H11-N1-C2-O3 -10°; N1-C2-C4-C5 -91°; C2-C4-C5-C6 -90°; C4-C5-C6-O7 65°; C5-C6-O7-H18 -45°; hydrogen bond O7-H···O3 1.98 Å | 2.25 |
| 5 | H11-N1-C2-O3 7°; N1-C2-C4-C5 -150°; C2-C4-C5-C6 -172°; C4-C5-C6-O7 -67°; C5-C6-O7-H18 -81°; hydrogen bond O7-H···O10 2.05 Å | 2.51 |